Isomers, calculated (isolated molecules, 298.15 K)

C5H12NOP (±0.18 kcal/mol):

| isomer | enthalpy above the lowest of these (kcal/mol) |
| --- | --- |
| CO[N@@]1C[C@@H]1P(C)C | 0.0 |
| CO[N@@]1C[C@H]1P(C)C | 1.5 |

C8H9NO (±0.2 kcal/mol):

| isomer | enthalpy above the lowest of these (kcal/mol) |
| --- | --- |
| C=CCC(=O)/N=C/C#CC | 0.0 |
| C=CCC(=O)/N=C\C#CC | 0.1 |

C6H8N2O (±0.4 kcal/mol):

| isomer | enthalpy above the lowest of these (kcal/mol) |
| --- | --- |
| CCc1ccnc(O)n1 | 0.0 |
| CCc1cnc(O)nc1 | 3.4 |
| NCc1cccnc1O | 6.0 |
| Nc1ncccc1CO | 7.4 |
| NCc1ncccc1O | 8.8 |
| CCc1ncc(O)cn1 | 12.8 |
| Cc1cnc(CO)nc1 | 12.8 |
| COc1ncc(C)cn1 | 14.8 |
| Cc1ncc(CO)cn1 | 15.3 |
| COc1cnc(C)nc1 | 23.0 |
| C=Cc1coc(CN)n1 | 30.6 |
| Nc1coc(C2CC2)n1 | 34.9 |

C7H8N2 (±0.4 kcal/mol):

| isomer | enthalpy above the lowest of these (kcal/mol) |
| --- | --- |
| C=Cc1ccnc(N)c1 | 0.0 |
| C=Cc1ccc(N)nc1 | 0.1 |
| C=Cc1cccnc1N | 0.6 |
| C=Cc1cc(N)ccn1 | 2.1 |
| C=Cc1ccnc(C)n1 | 3.7 |
| C=Cc1ccc(N)cn1 | 5.2 |
| C=Cc1ncc(C)cn1 | 6.4 |
| C=Cc1cnc(C)nc1 | 6.6 |
| c1ncc(C2CC2)cn1 | 19.1 |
| c1cnc(C2CC2)cn1 | 19.7 |
| C=Cc1ccc(C)nn1 | 27.6 |
| c1cnnc(C2CC2)c1 | 37.7 |